Reaction energies, calculated (isolated molecules, 298.15 K, from a machine-learned potential, ±3 kJ/mol)

reaction                                                                                             type                                             reaction enthalpy (kJ/mol)
CC(=O)CCC(Cl)c1ccncc1 + O (water) = CC(O)(O)CCC(Cl)c1ccncc1                                          hydration of the carbonyl group                  -14.9
CC(=O)CCC(Cl)c1ccncc1 + C (methane) = CC (ethane) + O=CCCC(Cl)c1ccncc1                               exchange of groups with methane                  45.4
CC(=O)CCC(Cl)c1ccncc1 + O[N+](=O)[O-] (nitric acid) = CC(=O)CCC(Cl)c1ccncc1[N+](=O)[O-] + O (water)  nitration of the aromatic ring with nitric acid  -104.6
CC(=O)CCC(Cl)c1ccncc1 + ClCl (chlorine) = CC(=O)CCC(Cl)(Cl)c1ccncc1 + Cl (hydrogen chloride)         chlorination of a saturated carbon               -102.9